Calculated enthalpies of isomers (gas phase, 298.15 K)

C19H35N3 (±0.3 kcal/mol):

{"isomer": "CC(C)[C@H]1CC[C@H]2N[C@H](CN3CN[C@@H]4CCCC[C@@H]4C3)[C@@H]2C1", "relative_enthalpy_kcal_per_mol": 18.7}
{"isomer": "CC(C)[C@H]1CC[C@H]2N[C@@H](CN3CN[C@@H]4CCCC[C@H]4C3)[C@H]2C1", "relative_enthalpy_kcal_per_mol": 2.1}
{"isomer": "CC(C)[C@H]1CC[C@H]2N[C@@H](CN3CN[C@H]4CCCC[C@@H]4C3)[C@H]2C1", "relative_enthalpy_kcal_per_mol": 1.8}
{"isomer": "CC(C)[C@H]1CC[C@H]2N[C@H](CN3CN[C@@H]4CCCC[C@@H]4C3)[C@H]2C1", "relative_enthalpy_kcal_per_mol": 0.0}

C14H22N2OS2 (±0.8 kcal/mol):

{"isomer": "CS[C@H]1CN[C@H]2[C@@H]3CN(C(=O)[C@H]4CCCSC4)[C@@H]3[C@H]21", "relative_enthalpy_kcal_per_mol": 9.6}
{"isomer": "COc1nccn1/C=C/[C@]1(C(C)(C)C)CCSCS1", "relative_enthalpy_kcal_per_mol": 1.8}
{"isomer": "c1ncc(OCC2(S[C@H]3CCCN3)CCCCC2)s1", "relative_enthalpy_kcal_per_mol": 0.0}